## Tautomeric equilibria (computed, gas phase, 298.15 K, from a machine-learned potential, ±0.7 kcal/mol)

| tautomer A | tautomer B | ΔH (A to B) (kcal/mol) | ΔG (A to B) (kcal/mol) | B at equilibrium (%) |
| --- | --- | --- | --- | --- |
| CC(=O)c1c(C=O)ccc(N)c1C=NO | CC(O)=C1C(=CN=O)C(=N)C=CC1C=O | 55.6 | 57.0 | <1 |
| CC(=O)c1c(C=O)ccc(N)c1C=NO | C=C(O)C1=C(C=NO)C(=N)C=CC1C=O | 43.3 | 43.8 | <1 |
| CC(=O)c1c(C=O)ccc(N)c1C=NO | C=C(O)C1=C(C=O)C=CC(=N)C1=CNO | 33.3 | 34.1 | <1 |
| CC(=O)c1c(C=O)ccc(N)c1C=NO | CC(=O)C1=C(C=NO)C(=N)CC=C1C=O | 31.5 | 31.6 | <1 |